## Geometry and vibrations (computed, gas phase, Å, at the energy minimum)

### C[P@](CCl)[C@@]12CCCC[C@@H]1CCCC2, C12H22ClP

36
C12H22ClP
H -0.123 0.969 1.576
H 0.960 -0.461 3.020
C 1.377 0.603 -0.766
H -1.733 1.738 -0.881
Cl 3.136 -3.536 0.754
C -1.100 1.957 -0.017
H -2.413 -1.947 -1.720
H 2.359 -1.495 2.756
C 1.693 -0.775 2.280
H -0.203 3.676 -0.968
H 1.829 2.449 -1.764
C -1.935 -0.106 1.173
C 0.223 -0.228 -0.181
H -0.886 -0.083 -2.026
H -1.633 -0.918 1.839
H 2.081 0.861 0.031
H -2.564 0.567 1.761
H 3.123 -1.358 -0.106
H 2.102 -2.456 -1.058
C -2.733 -0.697 0.013
H 0.720 3.030 0.381
P 0.856 -1.647 0.897
H -1.707 2.550 0.671
C -1.855 -1.595 -0.851
H 1.928 -0.004 -1.488
H 0.042 -1.554 -1.885
H -3.153 0.106 -0.598
C -0.597 -0.867 -1.322
C -0.698 0.661 0.695
H -3.580 -1.266 0.401
C 0.111 2.750 -0.485
H 0.358 1.692 -2.335
C 2.367 -2.136 -0.053
C 0.942 1.905 -1.437
H -1.572 -2.478 -0.275
H 2.279 0.090 1.966

Frequencies (harmonic, cm-1): 50, 80, 102, 128, 160, 177, 190, 208, 214, 236, 263, 294, 325, 333, 364, 386, 390, 410, 455, 486, 522, 595, 641, 682, 721, 769, 777, 794, 812, 815, 857, 872, 884, 890, 898, 921, 928, 960, 997, 1001, 1014, 1040, 1066, 1085, 1106, 1126, 1137, 1146, 1154, 1176, 1192, 1204, 1224, 1254, 1291, 1298, 1305, 1310, 1325, 1336, 1354, 1370, 1372, 1375, 1385, 1391, 1394, 1400, 1403, 1452, 1471, 1478, 1484, 1486, 1489, 1495, 1496, 1499, 1509, 1513, 3010, 3015, 3015, 3018, 3026, 3027, 3031, 3033, 3034, 3040, 3055, 3064, 3066, 3071, 3074, 3077, 3078, 3082, 3092, 3120, 3130, 3148
Zero-point energy: 846.4 kJ/mol
Entropy at 298.15 K (vibrations below 60 cm^-1 counted as 60): 499.1 J/(mol K)
Rotational constants (GHz): 0.841, 0.370, 0.322

### O=C(CO)C(=O)c1ccc(Cl)cc1, C9H7ClO3

20
C9H7ClO3
O 2.712 0.263 -3.374
O 0.335 0.709 -2.291
H 0.365 0.860 2.533
H -1.120 -0.713 -1.162
C -0.242 0.124 0.618
H -1.717 0.111 3.683
O 1.957 1.008 0.667
H 1.827 0.476 -3.694
H 3.013 -0.641 -1.549
C -1.569 -0.065 2.628
C -2.393 -0.968 0.534
H -3.168 -1.483 -0.013
H 3.272 1.096 -1.565
C 2.650 0.298 -1.978
C -2.549 -0.725 1.891
C -1.237 -0.538 -0.104
C 1.032 0.571 0.011
C -0.417 0.353 1.987
C 1.237 0.520 -1.505
Cl -3.987 -1.254 2.685

Frequencies (harmonic, cm-1): 25, 40, 82, 95, 129, 203, 234, 256, 316, 338, 342, 385, 409, 414, 487, 522, 603, 639, 683, 731, 746, 810, 844, 856, 896, 980, 999, 1010, 1034, 1109, 1124, 1128, 1161, 1201, 1246, 1294, 1316, 1330, 1344, 1433, 1454, 1485, 1528, 1612, 1638, 1716, 1763, 3026, 3063, 3206, 3214, 3220, 3234, 3745
Zero-point energy: 375.0 kJ/mol
Entropy at 298.15 K (vibrations below 60 cm^-1 counted as 60): 459.2 J/(mol K)
Rotational constants (GHz): 2.175, 0.290, 0.261

### COC[Si](C)(C)N(C(C)=O)C1(O)CCCC1, C11H23NO3Si

39
C11H23NO3Si
H -0.752 -2.248 2.352
H 4.201 0.707 -0.805
H 0.627 -1.152 2.219
C 3.234 -1.090 -1.520
H 2.884 -1.458 -2.486
N 0.075 0.371 -0.361
C -1.809 1.881 -0.959
C 1.558 0.293 -0.330
H 4.075 0.648 -2.566
H 0.597 -2.659 1.295
O 0.283 2.641 -0.174
H -2.257 0.983 -1.375
C 2.201 1.051 -1.509
H 4.083 -1.704 -1.225
Si -0.925 -0.929 0.314
H -2.893 -1.022 1.754
H -2.434 2.277 -0.162
O 2.061 0.776 0.899
H -3.912 1.749 2.107
H -0.731 -2.623 -1.499
H 1.613 0.861 -2.411
H -1.738 2.636 -1.739
C -3.127 1.362 2.765
H 1.310 -1.830 -0.826
H -2.090 -1.541 -1.784
C -1.543 -2.084 -1.012
H -3.559 0.586 3.404
C 2.090 -1.149 -0.492
C -2.450 -0.206 1.162
H -2.220 -2.825 -0.581
H -3.233 0.126 0.470
O -2.049 0.852 2.013
H 1.751 1.691 0.947
H 2.238 2.120 -1.335
C -0.013 -1.836 1.662
C -0.409 1.669 -0.438
H 2.440 -1.487 0.480
C 3.568 0.394 -1.636
H -2.743 2.168 3.383

Frequencies (harmonic, cm-1): 29, 39, 58, 89, 95, 109, 126, 134, 145, 167, 180, 187, 200, 212, 221, 233, 237, 256, 293, 313, 326, 347, 398, 404, 442, 473, 522, 566, 582, 614, 662, 672, 699, 704, 731, 752, 785, 817, 823, 851, 865, 872, 877, 910, 939, 969, 975, 1008, 1021, 1047, 1050, 1065, 1078, 1104, 1157, 1162, 1184, 1209, 1212, 1229, 1241, 1258, 1290, 1295, 1299, 1317, 1318, 1336, 1344, 1351, 1364, 1394, 1428, 1458, 1462, 1466, 1469, 1474, 1482, 1486, 1493, 1495, 1496, 1497, 1502, 1518, 1518, 1710, 2950, 2990, 3011, 3028, 3037, 3038, 3047, 3048, 3061, 3062, 3082, 3103, 3108, 3115, 3117, 3118, 3139, 3143, 3143, 3143, 3158, 3159, 3727
Zero-point energy: 883.5 kJ/mol
Entropy at 298.15 K (vibrations below 60 cm^-1 counted as 60): 593.0 J/(mol K)
Rotational constants (GHz): 0.744, 0.356, 0.307

### CP(C)[C@]1(O)C[C@H](S)S[C@@H]1NC(=O)c1nnc(Br)o1, C9H13BrN3O3PS2

32
C9H13BrN3O3PS2
C -2.871 0.498 1.377
O 2.631 -3.393 -1.170
H 0.896 0.889 -2.447
C 0.768 3.172 0.540
H -0.213 -1.844 0.802
H 1.695 3.686 0.286
H -2.716 -0.839 3.311
O 0.869 -1.461 -2.137
C 3.202 -4.262 -0.309
S -3.601 0.109 2.977
H -1.460 2.077 1.802
N 1.610 -3.368 0.786
S -2.791 -0.948 0.270
H -3.544 1.231 0.937
H 2.075 2.134 -2.054
H 0.381 2.591 -2.207
C 1.644 -2.876 -0.407
P 0.895 1.446 -0.075
C 1.054 1.800 -1.871
C -1.455 1.057 1.421
N 2.651 -4.297 0.856
C 0.743 -1.843 -0.989
H -0.071 3.701 0.088
C -0.931 0.995 -0.006
H -0.830 0.442 2.072
N -0.186 -1.416 -0.112
H 0.668 3.185 1.624
H -1.278 -0.480 -1.568
Br 4.636 -5.246 -0.899
O -1.772 1.869 -0.748
H -1.499 1.846 -1.669
C -1.202 -0.459 -0.481

Frequencies (harmonic, cm-1): 17, 22, 33, 45, 72, 92, 107, 127, 144, 153, 180, 194, 213, 230, 235, 239, 254, 269, 273, 287, 296, 326, 331, 336, 370, 398, 433, 445, 493, 522, 549, 584, 644, 652, 685, 688, 726, 730, 759, 788, 834, 838, 873, 892, 911, 923, 967, 973, 974, 988, 1003, 1041, 1051, 1074, 1108, 1113, 1178, 1189, 1218, 1243, 1256, 1283, 1313, 1323, 1330, 1345, 1380, 1404, 1468, 1474, 1477, 1488, 1488, 1510, 1546, 1587, 1757, 2692, 3021, 3034, 3050, 3094, 3101, 3108, 3122, 3124, 3133, 3134, 3593, 3818
Zero-point energy: 596.9 kJ/mol
Entropy at 298.15 K (vibrations below 60 cm^-1 counted as 60): 632.1 J/(mol K)
Rotational constants (GHz): 0.423, 0.095, 0.085

### CP(C)[C@]1(O)C[C@@H](S)S[C@H]1NC(=O)c1nnc(Br)o1, C9H13BrN3O3PS2

32
C9H13BrN3O3PS2
H -2.277 -0.024 -1.839
C 0.898 1.359 1.677
C 3.461 1.560 4.077
H 0.130 -0.464 2.178
N 3.046 0.387 4.417
C -3.006 -1.262 -0.239
O -0.177 -1.924 -0.131
N 0.060 0.308 1.532
H -1.055 1.308 0.147
S -3.242 -3.023 0.107
C -0.631 -0.672 -0.644
C 0.122 1.618 -2.264
C -1.962 -0.932 -1.319
H 1.335 -0.770 -3.908
Br 4.842 2.516 4.820
H 0.738 -1.811 0.149
N 1.986 0.120 3.548
H 0.770 1.962 -3.070
H -0.424 -0.812 -3.696
C 0.532 -1.004 -3.210
H 0.179 2.344 -1.456
C 1.874 1.153 2.784
O 0.902 2.369 1.003
H -1.970 -3.264 0.442
H -1.892 -1.744 -2.038
O 2.778 2.119 3.054
C -0.956 0.289 0.516
P 0.770 0.002 -1.693
H -3.992 -0.932 -0.561
H -0.898 1.558 -2.648
S -2.544 -0.272 1.222
H 0.602 -2.061 -2.955

Frequencies (harmonic, cm-1): 19, 28, 33, 58, 70, 83, 103, 120, 140, 150, 176, 192, 203, 225, 239, 248, 261, 270, 283, 306, 308, 327, 344, 355, 360, 387, 405, 458, 490, 555, 599, 607, 640, 660, 685, 691, 734, 740, 757, 787, 796, 836, 875, 892, 909, 912, 947, 972, 974, 994, 1004, 1013, 1051, 1079, 1111, 1136, 1190, 1191, 1226, 1251, 1265, 1293, 1314, 1319, 1335, 1352, 1379, 1405, 1463, 1470, 1476, 1481, 1489, 1510, 1547, 1587, 1763, 2713, 3028, 3034, 3051, 3096, 3112, 3113, 3121, 3132, 3132, 3138, 3588, 3769
Zero-point energy: 597.7 kJ/mol
Entropy at 298.15 K (vibrations below 60 cm^-1 counted as 60): 632.6 J/(mol K)
Rotational constants (GHz): 0.475, 0.091, 0.083

### CP(C)[C@]1(O)C[C@@H](S)S[C@@H]1NC(=O)c1nnc(Br)o1, C9H13BrN3O3PS2

32
C9H13BrN3O3PS2
O -1.841 -1.882 1.392
H 2.584 2.556 0.460
S 0.276 -1.695 -2.328
C 1.355 0.664 -1.628
C 2.458 1.821 1.253
C 0.069 -1.135 -0.597
P 0.826 0.994 1.108
C 1.355 -0.311 -2.808
C -3.397 -0.327 0.519
H 2.826 -1.137 -0.876
H 3.275 1.100 1.221
O -4.341 -0.631 1.437
H 2.252 1.281 -1.624
H -1.603 0.114 -1.034
H 0.489 1.324 -1.723
H 0.151 -0.919 2.458
H 2.481 2.354 2.203
H 0.954 0.327 3.415
C -2.083 -1.029 0.563
N -1.249 -0.589 -0.404
N -3.773 0.581 -0.317
O 2.397 -0.879 -0.048
N -5.074 0.935 0.045
H 0.958 0.147 -3.709
Br -6.900 0.156 2.041
H 3.603 0.129 -3.494
H 0.170 -1.989 0.069
C -5.342 0.196 1.068
H 1.925 -0.770 2.405
C 0.987 -0.220 2.473
C 1.225 -0.140 -0.336
S 2.988 -1.028 -3.203

Frequencies (harmonic, cm-1): 12, 22, 35, 46, 74, 90, 109, 124, 137, 140, 193, 194, 212, 220, 228, 240, 256, 269, 275, 289, 299, 327, 363, 369, 382, 415, 452, 475, 498, 552, 580, 582, 639, 650, 685, 691, 721, 730, 741, 786, 794, 840, 874, 889, 915, 917, 943, 970, 974, 980, 1003, 1019, 1052, 1074, 1107, 1137, 1184, 1191, 1201, 1239, 1252, 1271, 1312, 1323, 1330, 1341, 1391, 1400, 1465, 1473, 1476, 1478, 1490, 1511, 1554, 1588, 1766, 2670, 3035, 3036, 3038, 3106, 3111, 3123, 3126, 3132, 3134, 3136, 3590, 3684
Zero-point energy: 596.6 kJ/mol
Entropy at 298.15 K (vibrations below 60 cm^-1 counted as 60): 630.1 J/(mol K)
Rotational constants (GHz): 0.522, 0.090, 0.083